Bonds broken and formed, computed (gas phase, 298.15 K, bond dissociation enthalpies in kcal/mol, ±0.6 kcal/mol):

CC(C)CC(=O)c1cccc(CO)c1 + C -> CC(=O)CC(C)C + OCc1ccccc1
Broken: C-C in CC(C)CC(=O)c1cccc(CO)c1 97.7, C-H in C 104.7
Formed: C-C in CC(=O)CC(C)C 84.3, C-H in OCc1ccccc1 112.5
ΔH = 202.4 - 196.8 = 5.6 kcal/mol